Conformers (calculated, gas phase, atoms numbered as in the SMILES, hydrogens last, from a machine-learned potential, ±0.4 kJ/mol)

CO/C=C/N(C)C[N+](=O)[O-]

conformer  shape                                                                 ΔE (kJ/mol)
1          C1-O2-C3-C4 -3°; C3-C4-N5-C6 -1°; C4-N5-C7-N8 74°; N5-C7-N8-O9 9°     0.0
2          C1-O2-C3-C4 5°; C3-C4-N5-C6 2°; C4-N5-C7-N8 -68°; N5-C7-N8-O9 -76°    1.7
3          C1-O2-C3-C4 -4°; C3-C4-N5-C6 -1°; C4-N5-C7-N8 66°; N5-C7-N8-O9 58°    1.9
4          C1-O2-C3-C4 3°; C3-C4-N5-C6 144°; C4-N5-C7-N8 71°; N5-C7-N8-O9 23°    2.9
5          C1-O2-C3-C4 144°; C3-C4-N5-C6 148°; C4-N5-C7-N8 69°; N5-C7-N8-O9 30°  5.3

CO/C=C\N(C)C[N+](=O)[O-]

conformer  shape                                                                 ΔE (kJ/mol)
1          C1-O2-C3-C4 -135°; C3-C4-N5-C6 147°; C4-N5-C7-N8 72°; N5-C7-N8-O9 8°  0.0
2          C1-O2-C3-C4 154°; C3-C4-N5-C6 -18°; C4-N5-C7-N8 73°; N5-C7-N8-O9 83°  14.8

CO/C=C/N(C)Cc1ccc(OC)cc1

conformer  shape                                                                                      ΔE (kJ/mol)
1          C1-O2-C3-C4 4°; C3-C4-N5-C6 5°; C4-N5-C7-C8 162°; N5-C7-C8-C9 -49°; C10-C11-O12-C13 0°     0.0
2          C1-O2-C3-C4 -4°; C3-C4-N5-C6 -2°; C4-N5-C7-C8 74°; N5-C7-C8-C9 -80°; C10-C11-O12-C13 180°  1.1
3          C1-O2-C3-C4 -3°; C3-C4-N5-C6 -2°; C4-N5-C7-C8 74°; N5-C7-C8-C9 97°; C10-C11-O12-C13 -180°  1.1
4          C1-O2-C3-C4 140°; C3-C4-N5-C6 8°; C4-N5-C7-C8 160°; N5-C7-C8-C9 133°; C10-C11-O12-C13 0°   3.4
5          C1-O2-C3-C4 -5°; C3-C4-N5-C6 -137°; C4-N5-C7-C8 73°; N5-C7-C8-C9 29°; C10-C11-O12-C13 1°   4.1

COC/C=C/N(C)CB(O)O

conformer  shape                                                                                          ΔE (kJ/mol)
1          C1-O2-C3-C4 -176°; O2-C3-C4-C5 -108°; C4-C5-N6-C7 -155°; C5-N6-C8-B9 -72°; N6-C8-B9-O10 -148°  0.0
2          C1-O2-C3-C4 176°; O2-C3-C4-C5 111°; C4-C5-N6-C7 155°; C5-N6-C8-B9 72°; N6-C8-B9-O10 151°       12.3
3          C1-O2-C3-C4 176°; O2-C3-C4-C5 108°; C4-C5-N6-C7 -4°; C5-N6-C8-B9 70°; N6-C8-B9-O10 160°        13.7
4          C1-O2-C3-C4 176°; O2-C3-C4-C5 114°; C4-C5-N6-C7 155°; C5-N6-C8-B9 64°; N6-C8-B9-O10 29°        14.6
5          C1-O2-C3-C4 67°; O2-C3-C4-C5 107°; C4-C5-N6-C7 10°; C5-N6-C8-B9 -77°; N6-C8-B9-O10 73°         34.4

COC/C=C\N(C)CB(O)O

conformer  shape                                                                                                                       ΔE (kJ/mol)
1          C1-O2-C3-C4 -180°; O2-C3-C4-C5 56°; C4-C5-N6-C7 16°; C5-N6-C8-B9 83°; N6-C8-B9-O10 169°; hydrogen bond O11-H···O2 1.84 Å    0.0
2          C1-O2-C3-C4 -177°; O2-C3-C4-C5 82°; C4-C5-N6-C7 106°; C5-N6-C8-B9 68°; N6-C8-B9-O10 -172°; hydrogen bond O11-H···O2 1.82 Å  5.9
3          C1-O2-C3-C4 -176°; O2-C3-C4-C5 81°; C4-C5-N6-C7 104°; C5-N6-C8-B9 67°; N6-C8-B9-O10 -172°; hydrogen bond O11-H···O2 1.85 Å  18.0

COC/C=C/N(C)CC(F)(F)F

conformer  shape                                                                                      ΔE (kJ/mol)
1          C1-O2-C3-C4 69°; O2-C3-C4-C5 -116°; C4-C5-N6-C7 -6°; C5-N6-C8-C9 77°; N6-C8-C9-F10 -60°    0.0
2          C1-O2-C3-C4 -71°; O2-C3-C4-C5 114°; C4-C5-N6-C7 -4°; C5-N6-C8-C9 79°; N6-C8-C9-F10 -60°    1.1
3          C1-O2-C3-C4 177°; O2-C3-C4-C5 112°; C4-C5-N6-C7 -4°; C5-N6-C8-C9 80°; N6-C8-C9-F10 -60°    2.4
4          C1-O2-C3-C4 -177°; O2-C3-C4-C5 -118°; C4-C5-N6-C7 -6°; C5-N6-C8-C9 78°; N6-C8-C9-F10 -61°  3.3
5          C1-O2-C3-C4 178°; O2-C3-C4-C5 -4°; C4-C5-N6-C7 -5°; C5-N6-C8-C9 79°; N6-C8-C9-F10 -60°     5.1